Conformers (computed, isolated molecules, atoms numbered as in the SMILES, hydrogens last, ±0.1 kcal/mol):

**N#Cc1onnc1B(O)O/C=C\[C@H]1OCCc2ccccc21**

| conformer | shape | ΔE (kcal/mol) |
| --- | --- | --- |
| 1 | N6-C7-B8-O9 7°; C7-B8-O9-H23 0°; C7-B8-O10-C11 172°; B8-O10-C11-C12 -109°; C11-C12-C13-O14 -106° | 0.00 |
| 2 | N6-C7-B8-O9 -1°; C7-B8-O9-H23 0°; C7-B8-O10-C11 179°; B8-O10-C11-C12 177°; C11-C12-C13-O14 135° | 1.25 |
| 3 | N6-C7-B8-O9 -1°; C7-B8-O9-H23 0°; C7-B8-O10-C11 179°; B8-O10-C11-C12 -179°; C11-C12-C13-O14 133° | 1.26 |
| 4 | N6-C7-B8-O9 0°; C7-B8-O9-H23 0°; C7-B8-O10-C11 -180°; B8-O10-C11-C12 -179°; C11-C12-C13-O14 132° | 2.56 |
| 5 | N6-C7-B8-O9 -174°; C7-B8-O9-H23 -172°; C7-B8-O10-C11 166°; B8-O10-C11-C12 -105°; C11-C12-C13-O14 -75° | 4.74 |

**N#Cc1sncc1C(=O)N(CN)c1cnncn1**

| conformer | shape | ΔE (kcal/mol) |
| --- | --- | --- |
| 1 | C6-C7-C8-O9 46°; C7-C8-N10-C11 -159°; C8-N10-C11-N12 83°; N10-C11-N12-H22 57°; C8-N10-C13-C14 36° | 0.00 |
| 2 | C6-C7-C8-O9 -39°; C7-C8-N10-C11 -33°; C8-N10-C11-N12 -89°; N10-C11-N12-H22 61°; C8-N10-C13-C14 -27° | 0.92 |
| 3 | C6-C7-C8-O9 36°; C7-C8-N10-C11 -166°; C8-N10-C11-N12 -81°; N10-C11-N12-H22 -154°; C8-N10-C13-C14 25° | 1.54 |
| 4 | C6-C7-C8-O9 -132°; C7-C8-N10-C11 21°; C8-N10-C11-N12 -105°; N10-C11-N12-H22 -80°; C8-N10-C13-C14 0° | 1.69 |
| 5 | C6-C7-C8-O9 -138°; C7-C8-N10-C11 -164°; C8-N10-C11-N12 -78°; N10-C11-N12-H22 60°; C8-N10-C13-C14 30° | 1.86 |

**N#Cc1snnc1CCCCS(=O)(=O)[C@H]1CCCOC1**

| conformer | shape | ΔE (kcal/mol) |
| --- | --- | --- |
| 1 | N6-C7-C8-C9 57°; C7-C8-C9-C10 57°; C8-C9-C10-C11 61°; C9-C10-C11-S12 169°; C10-C11-S12-O13 175°; S12 on C15 equatorial | 0.00 |
| 2 | N6-C7-C8-C9 103°; C7-C8-C9-C10 -49°; C8-C9-C10-C11 -56°; C9-C10-C11-S12 -179°; C10-C11-S12-O13 80°; S12 on C15 equatorial | 0.83 |
| 3 | N6-C7-C8-C9 -60°; C7-C8-C9-C10 -61°; C8-C9-C10-C11 180°; C9-C10-C11-S12 75°; C10-C11-S12-O13 57°; S12 on C15 equatorial | 1.08 |
| 4 | N6-C7-C8-C9 -92°; C7-C8-C9-C10 180°; C8-C9-C10-C11 172°; C9-C10-C11-S12 67°; C10-C11-S12-O13 25°; S12 on C15 equatorial | 2.04 |
| 5 | N6-C7-C8-C9 -45°; C7-C8-C9-C10 -73°; C8-C9-C10-C11 68°; C9-C10-C11-S12 177°; C10-C11-S12-O13 -179°; S12 on C15 equatorial | 2.10 |

**N#Cc1snnc1S(N)(=O)=O**

| conformer | shape | ΔE (kcal/mol) |
| --- | --- | --- |
| 1 | N6-C7-S8-N9 0°; C7-S8-N9-H12 67° | 0.00 |
| 2 | N6-C7-S8-N9 -129°; C7-S8-N9-H12 113° | 0.97 |

**N#Cn1c(C(F)F)c2cccc(O)c2c1C=O**

| conformer | shape | ΔE (kcal/mol) |
| --- | --- | --- |
| 1 | N3-C4-C5-F6 -59°; C11-C12-O13-H22 -180°; C14-C15-C16-O17 0°; hydrogen bond O13-H···O17 1.73 Å | 0.00 |
| 2 | N3-C4-C5-F6 -99°; C11-C12-O13-H22 -180°; C14-C15-C16-O17 0°; hydrogen bond O13-H···O17 1.74 Å | 0.05 |
| 3 | N3-C4-C5-F6 96°; C11-C12-O13-H22 1°; C14-C15-C16-O17 -179° | 5.05 |

**N#Cn1c(C=O)nnc1[C@H](/C=N/O)CCc1nnns1**

| conformer | shape | ΔE (kcal/mol) |
| --- | --- | --- |
| 1 | N3-C4-C5-O6 5°; N8-C9-C10-C11 33°; C9-C10-C11-N12 -136°; C11-N12-O13-H24 -180°; C9-C10-C14-C15 57° | 0.00 |
| 2 | N3-C4-C5-O6 3°; N8-C9-C10-C11 84°; C9-C10-C11-N12 118°; C11-N12-O13-H24 178°; C9-C10-C14-C15 -75° | 0.89 |
| 3 | N3-C4-C5-O6 0°; N8-C9-C10-C11 110°; C9-C10-C11-N12 -5°; C11-N12-O13-H24 -178°; C9-C10-C14-C15 -63° | 1.17 |
| 4 | N3-C4-C5-O6 0°; N8-C9-C10-C11 -122°; C9-C10-C11-N12 0°; C11-N12-O13-H24 177°; C9-C10-C14-C15 -58° | 1.95 |
| 5 | N3-C4-C5-O6 0°; N8-C9-C10-C11 116°; C9-C10-C11-N12 -18°; C11-N12-O13-H24 -177°; C9-C10-C14-C15 178° | 2.61 |